Loss of carbon dioxide by substituent (computed, gas phase, 298.15 K, ±0.6 kcal/mol)

substituent: molecule; product; reaction enthalpy (kcal/mol)
acetyl: CC(=O)NC(B(O)O)C(=O)O; CC(=O)NCB(O)O + O=C=O; -6.3
H: NC(B(O)O)C(=O)O; NCB(O)O + O=C=O; -0.8
dimethylamino: CN(C)NC(B(O)O)C(=O)O; CN(C)NCB(O)O + O=C=O; -1.5
4-methylphenyl: Cc1ccc(NC(B(O)O)C(=O)O)cc1; Cc1ccc(NCB(O)O)cc1 + O=C=O; -1.5
methylsulfonyl: CS(=O)(=O)NC(B(O)O)C(=O)O; CS(=O)(=O)NCB(O)O + O=C=O; -3.9
mercapto: O=C(O)C(NS)B(O)O; OB(O)CNS + O=C=O; -3.8
fluoro: O=C(O)C(NF)B(O)O; OB(O)CNF + O=C=O; -6.0
ethyl: CCNC(B(O)O)C(=O)O; CCNCB(O)O + O=C=O; 0.2